Tautomers (computed, gas phase, 298.15 K, from a machine-learned potential, ±0.5 kcal/mol)

{"tautomer_a": "O=Cc1csc(=O)[nH]1", "tautomer_b": "O=Cc1csc(O)n1", "delta_h_a_to_b_kcal_per_mol": 9.9, "delta_g_a_to_b_kcal_per_mol": 9.9}
{"tautomer_a": "CCOC(O)=Cc1ccccc1", "tautomer_b": "CCOC(=O)Cc1ccccc1", "delta_h_a_to_b_kcal_per_mol": -21.7, "delta_g_a_to_b_kcal_per_mol": -21.7}
{"tautomer_a": "N#CC(C=C(O)O)COc1ccccc1", "tautomer_b": "N#CC(COc1ccccc1)CC(=O)O", "delta_h_a_to_b_kcal_per_mol": -22.7, "delta_g_a_to_b_kcal_per_mol": -23.1}